## Enthalpies of homolysis, calculated (isolated molecules, 298.15 K, machine-learned potential, ±0.5 kcal/mol)

### C#CCSCC(=O)OC

| bond | radicals formed | enthalpy of homolysis (kcal/mol) |
| --- | --- | --- |
| C-C | [C]#C + [CH2]SCC(=O)OC | 117.2 |
| C-S | C#C[CH2] + COC(=O)C[S] | 63.1 |
| C-S | C#CC[S] + [CH2]C(=O)OC | 70.5 |
| C-C | C#CCS[CH2] + CO[C]=O | 85.9 |
| C-O | C#CCSC[C]=O + C[O] | 99.1 |
| C-O | C#CCSCC([O])=O + [CH3] | 85.9 |
| C-H | [C]#CCSCC(=O)OC + [H] | 133.1 |
| C-H | C#C[CH]SCC(=O)OC + [H] | 84.7 |
| C-H | C#CCS[CH]C(=O)OC + [H] | 87.3 |
| C-H | C#CCSCC(=O)O[CH2] + [H] | 99.3 |

### C#CCSCC(C)(C)C

| bond | radicals formed | enthalpy of homolysis (kcal/mol) |
| --- | --- | --- |
| C-C | [C]#C + [CH2]SCC(C)(C)C | 116.3 |
| C-S | C#C[CH2] + CC(C)(C)C[S] | 60.6 |
| C-S | C#CC[S] + [CH2]C(C)(C)C | 75.8 |
| C-C | C#CCS[CH2] + C[C](C)C | 80.3 |
| C-C | C#CCSC[C](C)C + [CH3] | 85.5 |
| C-H | [C]#CCSCC(C)(C)C + [H] | 133.0 |
| C-H | C#C[CH]SCC(C)(C)C + [H] | 82.1 |
| C-H | C#CCS[CH]C(C)(C)C + [H] | 94.3 |
| C-H | C#CCSCC([CH2])(C)C + [H] | 102.0 |

### C#CCSCC(C)=O

| bond | radicals formed | enthalpy of homolysis (kcal/mol) |
| --- | --- | --- |
| C-C | [C]#C + [CH2]SCC(C)=O | 117.0 |
| C-S | C#C[CH2] + CC(=O)C[S] | 63.0 |
| C-S | C#CC[S] + [CH2]C(C)=O | 69.8 |
| C-C | C#CCS[CH2] + C[C]=O | 77.1 |
| C-C | C#CCSC[C]=O + [CH3] | 84.6 |
| C-H | [C]#CCSCC(C)=O + [H] | 133.5 |
| C-H | C#C[CH]SCC(C)=O + [H] | 84.5 |
| C-H | C#CCS[CH]C(C)=O + [H] | 86.1 |
| C-H | C#CCSCC([CH2])=O + [H] | 96.2 |

### C#CCSCC(F)(F)F

| bond | radicals formed | enthalpy of homolysis (kcal/mol) |
| --- | --- | --- |
| C-C | [C]#C + [CH2]SCC(F)(F)F | 118.0 |
| C-S | C#C[CH2] + FC(F)(F)C[S] | 62.8 |
| C-S | C#CC[S] + [CH2]C(F)(F)F | 76.5 |
| C-C | C#CCS[CH2] + F[C](F)F | 92.6 |
| C-F | C#CCSC[C](F)F + [F] | 126.0 |
| C-H | [C]#CCSCC(F)(F)F + [H] | 133.6 |
| C-H | C#C[CH]SCC(F)(F)F + [H] | 84.6 |
| C-H | C#CCS[CH]C(F)(F)F + [H] | 95.8 |

### C#CCSCC1CC1

| bond | radicals formed | enthalpy of homolysis (kcal/mol) |
| --- | --- | --- |
| C-C | [C]#C + [CH2]SCC1CC1 | 117.4 |
| C-S | C#C[CH2] + [S]CC1CC1 | 62.5 |
| C-S | C#CC[S] + [CH2]C1CC1 | 73.6 |
| C-C | C#CCS[CH2] + [CH]1CC1 | 93.0 |
| C-H | [C]#CCSCC1CC1 + [H] | 133.0 |
| C-H | C#C[CH]SCC1CC1 + [H] | 85.0 |
| C-H | C#CCS[CH]C1CC1 + [H] | 94.2 |
| C-H | C#CCSC[C]1CC1 + [H] | 107.3 |
| C-H | C#CCSCC1[CH]C1 + [H] | 108.7 |

### C#CCSCCC

| bond | radicals formed | enthalpy of homolysis (kcal/mol) |
| --- | --- | --- |
| C-C | [C]#C + [CH2]SCCC | 116.3 |
| C-S | C#C[CH2] + CCC[S] | 61.5 |
| C-S | C#CC[S] + [CH2]CC | 75.5 |
| C-C | C#CCS[CH2] + [CH2]C | 82.6 |
| C-C | C#CCSC[CH2] + [CH3] | 88.5 |
| C-H | [C]#CCSCCC + [H] | 133.2 |
| C-H | C#C[CH]SCCC + [H] | 83.7 |
| C-H | C#CCS[CH]CC + [H] | 94.1 |
| C-H | C#CCSC[CH]C + [H] | 97.2 |
| C-H | C#CCSCC[CH2] + [H] | 101.4 |

### C#CCSCCN

| bond | radicals formed | enthalpy of homolysis (kcal/mol) |
| --- | --- | --- |
| C-C | [C]#C + [CH2]SCCN | 116.6 |
| C-S | C#C[CH2] + NCC[S] | 61.5 |
| C-S | C#CC[S] + [CH2]CN | 76.5 |
| C-C | C#CCS[CH2] + [CH2]N | 76.7 |
| C-N | C#CCSC[CH2] + [NH2] | 85.2 |
| C-H | [C]#CCSCCN + [H] | 133.3 |
| C-H | C#C[CH]SCCN + [H] | 82.5 |
| C-H | C#CCS[CH]CN + [H] | 94.4 |
| C-H | C#CCSC[CH]N + [H] | 89.7 |
| N-H | C#CCSCC[NH] + [H] | 100.3 |

### C#CCSCCO

| bond | radicals formed | enthalpy of homolysis (kcal/mol) |
| --- | --- | --- |
| C-C | [C]#C + [CH2]SCCO | 116.6 |
| C-S | C#C[CH2] + OCC[S] | 61.9 |
| C-S | C#CC[S] + [CH2]CO | 77.2 |
| C-C | C#CCS[CH2] + [CH2]O | 81.7 |
| C-O | C#CCSC[CH2] + [OH] | 94.5 |
| C-H | [C]#CCSCCO + [H] | 133.5 |
| C-H | C#C[CH]SCCO + [H] | 82.9 |
| C-H | C#CCS[CH]CO + [H] | 95.3 |
| C-H | C#CCSC[CH]O + [H] | 93.6 |
| O-H | C#CCSCC[O] + [H] | 106.7 |